Computed geometry (isolated molecules, Å, at the energy minimum)

25
C8H10N6O
H 3.9344 -3.2648 -1.2452
C -3.0167 0.2982 -0.5801
H -2.1714 2.3227 -0.5106
H -0.9868 -0.8114 1.6849
H -3.3613 0.0174 -1.5723
C -0.9170 0.8584 0.5257
H -1.2872 1.2258 -1.5590
C -2.4516 -0.8754 0.2053
C 2.1568 -0.8303 -0.1589
H -1.8561 -1.5279 -0.4430
N -1.6287 -0.1912 1.2067
C -0.6777 1.9776 1.5340
H -3.2174 -1.4736 0.6931
N 0.8450 -0.5703 0.3418
N 4.6307 -1.3565 -1.0352
N 2.4173 -2.0731 -0.4943
C 3.1349 0.1691 -0.2234
H -1.6143 2.4526 1.8737
N 0.4125 0.5248 -0.0471
C 3.6686 -2.2641 -0.9369
H 2.9297 1.1824 0.0884
H -3.8531 0.7291 -0.0328
O 0.3986 2.2953 1.9667
N 4.3556 -0.1047 -0.6551
C -1.8447 1.2900 -0.6264

Structure: O=C[C@]1(/N=N/c2cnncn2)CCCN1

21
C7H8N2O4
O 1.8587 0.8836 -1.1605
C -1.5827 -0.9170 0.8094
O 1.2127 -1.1008 -2.0325
H 2.9931 -1.4961 -1.0398
C 1.0267 0.1231 -1.5681
C -0.8226 2.1876 2.2910
O -0.3000 0.3871 -1.6639
H -2.2300 -2.7965 1.4908
N -0.5549 2.6066 1.0998
H -1.5778 -1.2034 -0.2324
H -0.7665 2.7429 3.2097
H 2.5836 -2.5143 -2.4493
N -0.6484 1.6373 -1.0807
C -0.7853 1.4991 0.3104
H 3.1682 -0.8425 -2.6811
C -1.9392 -1.7923 1.7571
C 2.5892 -1.5086 -2.0478
C -1.1925 0.4454 1.0714
H 0.1245 2.2741 -1.2594
H -1.9505 -1.5202 2.8023
O -1.2060 0.9050 2.3734

Structure: C=Cc1ocnc1NOC(=O)OC

20
C8H11N
H 3.6257 -0.1293 0.4857
H -3.7718 3.4541 1.3841
C 0.3490 -1.6996 -0.9289
C -0.5614 1.6307 0.8640
C -0.7971 0.3393 0.0880
H -1.2782 0.5701 -0.8651
C 0.4680 -0.4389 -0.1737
H -0.8206 -3.1262 -1.9423
H 3.0226 -0.7895 -1.0336
H 0.1441 2.2607 0.3243
H -0.0945 1.4066 1.8217
H -1.7484 -1.6952 -1.2434
C -2.8582 2.9349 1.2361
H -1.5000 -0.2927 0.6352
C 2.8115 -0.6869 0.0325
C -0.8028 -2.1956 -1.3941
H 1.2611 -2.2498 -1.1134
N 1.5697 0.0357 0.2696
C -1.8128 2.3555 1.0766
H 2.7939 -1.6839 0.4766

Structure: C#CCC/C(C=C)=N/C

20
C8H11N
C -1.3480 0.3480 -3.5088
H 2.1125 -1.4127 -0.7730
C -1.1280 -0.0392 -2.3889
H -0.4578 -1.4939 -1.0384
H -1.5486 0.6805 -4.4966
C 0.2124 0.4469 -0.3593
C 2.2171 -1.6800 0.2693
H -1.8224 1.2253 1.2518
H 1.1195 0.4508 -0.9614
H -1.5306 1.5916 2.9551
H -0.1640 1.4674 -0.3453
C 0.5210 -0.0176 1.0420
N -0.0440 0.4193 2.1060
C 1.5150 -1.0824 1.2372
C -1.0520 1.4614 1.9891
H -0.5966 2.4133 1.7074
H 2.9241 -2.4615 0.5046
C -0.8276 -0.4681 -1.0258
H 1.6435 -1.3763 2.2707
H -1.7453 -0.4729 -0.4358

Structure: C#CCC/C(C=C)=N\C